Computed bond dissociation enthalpies (isolated molecules, 298.15 K, ±2 kJ/mol)

**ONc1cnc(O)cn1**

bond	radicals formed	bond dissociation enthalpy (kJ/mol)
C-O	ONc1cn[c]cn1 + hydroxyl radical, [OH]	475.8
C-H	ONc1[c]nc(O)cn1 + hydrogen atom, [H]	456.6
C-H	ONc1cnc(O)[c]n1 + hydrogen atom, [H]	455.1
O-H	[O]c1cnc(NO)cn1 + hydrogen atom, [H]	372.9
C-N	[NH]O + Oc1cn[c]cn1	352.9
N-H	O[N]c1cnc(O)cn1 + hydrogen atom, [H]	312.8
O-H	[O]Nc1cnc(O)cn1 + hydrogen atom, [H]	302.5
N-O	hydroxyl radical, [OH] + [NH]c1cnc(O)cn1	208.7

**NN=CC1CC1**

bond	radicals formed	bond dissociation enthalpy (kJ/mol)
C-H	NN=CC1[CH]C1 + hydrogen atom, [H]	456.9
C-C	[CH]=NN + [CH]1CC1	430.9
C-H	NN=[C]C1CC1 + hydrogen atom, [H]	420.8
C-H	NN=C[C]1CC1 + hydrogen atom, [H]	392.9
N-H	[NH]N=CC1CC1 + hydrogen atom, [H]	367.4
N-N	amino radical, [NH2] + [N]=CC1CC1	258.3

**CN(CO)C(=O)CCO**

bond	radicals formed	bond dissociation enthalpy (kJ/mol)
O-H	CN(CO)C(=O)CC[O] + hydrogen atom, [H]	449.3
O-H	CN(C[O])C(=O)CCO + hydrogen atom, [H]	447.6
C-O	[CH2]CC(=O)N(C)CO + hydroxyl radical, [OH]	409.4
C-H	CN(CO)C(=O)[CH]CO + hydrogen atom, [H]	403.9
C-H	CN([CH]O)C(=O)CCO + hydrogen atom, [H]	401.4
C-H	CN(CO)C(=O)C[CH]O + hydrogen atom, [H]	396.8
C-N	C[N]CO + O=[C]CCO	393.4
C-H	[CH2]N(CO)C(=O)CCO + hydrogen atom, [H]	389.0
C-N	C[N]C(=O)CCO + [CH2]O	386.7
C-N	methyl radical, [CH3] + O=C(CCO)[N]CO	381.7
C-O	[CH2]N(C)C(=O)CCO + hydroxyl radical, [OH]	380.8
C-C	CN([C]=O)CO + [CH2]CO	377.2
C-C	[CH2]C(=O)N(C)CO + [CH2]O	361.3

**COCN=CCC(=O)O**

bond	radicals formed	bond dissociation enthalpy (kJ/mol)
C-O	COCN=CC[C]=O + hydroxyl radical, [OH]	465.4
O-H	COCN=CCC([O])=O + hydrogen atom, [H]	463.3
C-H	COCN=[C]CC(=O)O + hydrogen atom, [H]	417.0
C-H	[CH2]OCN=CCC(=O)O + hydrogen atom, [H]	405.1
C-C	[CH]=NCOC + [CH2]C(=O)O	365.3
C-H	COCN=C[CH]C(=O)O + hydrogen atom, [H]	361.3
C-O	methyl radical, [CH3] + [O]CN=CCC(=O)O	349.0
C-C	[CH2]C=NCOC + O=[C]O	342.9
C-H	CO[CH]N=CCC(=O)O + hydrogen atom, [H]	335.6
C-O	methoxy radical, C[O] + [CH2]N=CCC(=O)O	324.0
C-N	[CH2]OC + [N]=CCC(=O)O	318.9

**ClC1CCCCS1**

bond	radicals formed	bond dissociation enthalpy (kJ/mol)
C-H	ClC1C[CH]CCS1 + hydrogen atom, [H]	416.6
C-H	ClC1[CH]CCCS1 + hydrogen atom, [H]	412.0
C-H	ClC1CC[CH]CS1 + hydrogen atom, [H]	411.7
C-H	ClC1CCC[CH]S1 + hydrogen atom, [H]	395.5
C-H	Cl[C]1CCCCS1 + hydrogen atom, [H]	387.6
C-Cl	chlorine atom, [Cl] + [CH]1CCCCS1	327.1

**OCN1CCNCC1**

bond	radicals formed	bond dissociation enthalpy (kJ/mol)
O-H	[O]CN1CCNCC1 + hydrogen atom, [H]	439.5
N-H	OCN1CC[N]CC1 + hydrogen atom, [H]	399.8
C-H	O[CH]N1CCNCC1 + hydrogen atom, [H]	397.3
C-H	OCN1C[CH]NCC1 + hydrogen atom, [H]	388.6
C-H	OCN1[CH]CNCC1 + hydrogen atom, [H]	386.1
C-O	hydroxyl radical, [OH] + [CH2]N1CCNCC1	378.8
C-N	[CH2]O + C1CNCC[N]1	342.1

**CC(=O)CC(N)CF**

bond	radicals formed	bond dissociation enthalpy (kJ/mol)
C-F	[CH2]C(N)CC(C)=O + fluorine atom, [F]	475.5
N-H	CC(=O)CC([NH])CF + hydrogen atom, [H]	429.6
C-H	CC(=O)CC(N)[CH]F + hydrogen atom, [H]	422.9
C-H	[CH2]C(=O)CC(N)CF + hydrogen atom, [H]	405.4
C-H	CC(=O)[CH]C(N)CF + hydrogen atom, [H]	391.1
C-H	CC(=O)C[C](N)CF + hydrogen atom, [H]	382.4
C-N	CC(=O)C[CH]CF + amino radical, [NH2]	370.2
C-C	methyl radical, [CH3] + NC(CF)C[C]=O	357.8
C-C	CC(=O)C[CH]N + [CH2]F	357.5
C-C	acetyl radical, C[C]=O + [CH2]C(N)CF	355.0
C-C	[CH2]C(C)=O + N[CH]CF	323.9

**C#CC1CCN(C#N)C1**

bond	radicals formed	bond dissociation enthalpy (kJ/mol)
C-H	[C]#CC1CCN(C#N)C1 + hydrogen atom, [H]	559.5
C-C	[C]#C + N#CN1C[CH]CC1	511.0
C-N	C#CC1CC[N]C1 + [C]#N	449.2
C-H	C#CC1[CH]CN(C#N)C1 + hydrogen atom, [H]	419.1
C-H	C#CC1[CH]N(C#N)CC1 + hydrogen atom, [H]	391.4
C-H	C#CC1C[CH]N(C#N)C1 + hydrogen atom, [H]	389.7
C-H	C#C[C]1CCN(C#N)C1 + hydrogen atom, [H]	361.7